Computed electron affinities of radicals (gas phase, 298.15 K, machine-learned potential, ±0.5 kcal/mol)

radical: anion | electron affinity (kcal/mol)
[C]#Cc1cncc(Br)c1: [C-]#Cc1cncc(Br)c1 | 84.4
[C]#Cc1csc(C(=O)O)n1: [C-]#Cc1csc(C(=O)O)n1 | 86.9
C#Cc1csc(C([O])=O)n1: C#Cc1csc(C(=O)[O-])n1 | 94.8